Heats of reaction, computed (isolated molecules, 298.15 K, machine-learned potential, ±3 kJ/mol):

{"reaction": "CN(C)c1ccc(OS(C)(=O)=O)cc1 + chlorine (ClCl) ⇌ CN(C)c1ccc(OS(C)(=O)=O)cc1Cl + hydrogen chloride (Cl)", "type": "chlorination of the aromatic ring", "heat_of_reaction_kj_per_mol": -111.5, "gibbs_energy_of_reaction_kj_per_mol": -106.4}
{"reaction": "CN(C)c1ccc(OS(C)(=O)=O)cc1 + chlorine (ClCl) ⇌ CN(C)c1ccc(OS(C)(=O)=O)c(Cl)c1 + hydrogen chloride (Cl)", "type": "chlorination of the aromatic ring", "heat_of_reaction_kj_per_mol": -118.7, "gibbs_energy_of_reaction_kj_per_mol": -115.4}
{"reaction": "CC(C)(C)C=CN[N+](=O)[O-] + bromine (BrBr) ⇌ CC(C)(C)C(Br)C(Br)N[N+](=O)[O-]", "type": "addition of bromine to the C=C bond", "heat_of_reaction_kj_per_mol": -106.6, "gibbs_energy_of_reaction_kj_per_mol": -55.2}
{"reaction": "CC(C)(C)C=CN[N+](=O)[O-] + hydrogen chloride (Cl) ⇌ CC(C)(C)CC(Cl)N[N+](=O)[O-]", "type": "addition of hydrogen chloride to the C=C bond", "heat_of_reaction_kj_per_mol": -56.0, "gibbs_energy_of_reaction_kj_per_mol": -8.7}